Heats of reaction, calculated (gas phase, 298.15 K, ±3 kJ/mol)

reaction: type | reaction enthalpy (kJ/mol) | Gibbs energy of reaction (kJ/mol) | log10 K
NC1CCCC(N)O1 + chlorine (ClCl) -> NC1CCCC(N)(Cl)O1 + hydrogen chloride (Cl): chlorination of a saturated carbon | -151 | -148 | 25.9
NC1CCCC(N)O1 + chlorine (ClCl) -> NC1CCC(Cl)C(N)O1 + hydrogen chloride (Cl): chlorination of a saturated carbon | -129 | -126 | 22.0
CC(=O)OCSCCl + chlorine (ClCl) -> O=C(CCl)OCSCCl + hydrogen chloride (Cl): chlorination of a saturated carbon | -95 | -91 | 15.9
CC(=O)OCSCCl + water (O) -> CC(=O)OCSCO + hydrogen chloride (Cl): exchange of chlorine for hydroxyl | 5 | 9 | -1.6
CC(=O)OCSCCl + hydrogen peroxide (OO) -> CC(=O)OCS(=O)CCl + water (O): oxidation of the sulfur atom with hydrogen peroxide | -191 | -187 | 32.7
CC(=O)OCSCCl + chlorine (ClCl) -> CC(=O)OCSC(Cl)Cl + hydrogen chloride (Cl): chlorination of a saturated carbon | -103 | -99 | 17.4
CC(=O)OCSCCl + water (O) -> acetic acid (CC(=O)O) + OCSCCl: hydrolysis of the C(=O)-O bond | 8 | 1 | -0.1
CC(=O)OCSCCl + methane (C) -> ethane (CC) + O=COCSCCl: exchange of groups with methane | 43 | 42 | -7.4
fluorocyclohexane (FC1CCCCC1) + chlorine (ClCl) -> FC1(Cl)CCCCC1 + hydrogen chloride (Cl): chlorination of a saturated carbon | -140 | -136 | 23.9
fluorocyclohexane (FC1CCCCC1) + chlorine (ClCl) -> FC1CCCC(Cl)C1 + hydrogen chloride (Cl): chlorination of a saturated carbon | -133 | -130 | 22.8
FC(F)c1nccnn1 + chlorine (ClCl) -> FC(F)c1ncc(Cl)nn1 + hydrogen chloride (Cl): chlorination of the aromatic ring | -117 | -115 | 20.1
FC(F)c1nccnn1 + chlorine (ClCl) -> FC(F)c1nncc(Cl)n1 + hydrogen chloride (Cl): chlorination of the aromatic ring | -124 | -122 | 21.3
FC(F)c1nccnn1 + chlorine (ClCl) -> FC(F)(Cl)c1nccnn1 + hydrogen chloride (Cl): chlorination of a saturated carbon | -112 | -108 | 19.0
FC(F)c1nccnn1 + nitric acid (O[N+](=O)[O-]) -> O=[N+]([O-])c1cnnc(C(F)F)n1 + water (O): nitration of the aromatic ring with nitric acid | -94 | -89 | 15.5
FC(F)c1nccnn1 + methane (C) -> Cc1nccnn1 + FCF: exchange of groups with methane | 1 | -8 | 1.5
FC(F)c1nccnn1 + nitric acid (O[N+](=O)[O-]) -> O=[N+]([O-])c1cnc(C(F)F)nn1 + water (O): nitration of the aromatic ring with nitric acid | -91 | -85 | 15.0
CCC(C)CN(C)C + methane (C) -> ethane (CC) + CC(C)CN(C)C: exchange of groups with methane | 9 | 5 | -0.9
CCC(C)CN(C)C + chlorine (ClCl) -> CCC(C)C(Cl)N(C)C + hydrogen chloride (Cl): chlorination of a saturated carbon | -151 | -147 | 25.8
CCC(C)CN(C)C + methane (C) -> CCC(C)C + trimethylamine (CN(C)C): exchange of groups with methane | 14 | 9 | -1.6
CCC(C)CN(C)C + chlorine (ClCl) -> CCC(CCl)CN(C)C + hydrogen chloride (Cl): chlorination of a saturated carbon | -125 | -122 | 21.3
N#Cc1c[nH]nn1 + water (O) -> NC(=O)c1c[nH]nn1: addition of water to the C≡N bond | -102 | -55 | 9.7
N#Cc1c[nH]nn1 + chlorine (ClCl) -> N#Cc1nn[nH]c1Cl + hydrogen chloride (Cl): chlorination of the aromatic ring | -97 | -95 | 16.7
N#Cc1c[nH]nn1 + nitric acid (O[N+](=O)[O-]) -> N#Cc1nn[nH]c1[N+](=O)[O-] + water (O): nitration of the aromatic ring with nitric acid | -74 | -69 | 12.2
N#Cc1c[nH]nn1 + methane (C) -> hydrogen cyanide (C#N) + Cc1c[nH]nn1: exchange of groups with methane | 18 | 14 | -2.4